Proton affinities (calculated, isolated molecules, 298.15 K, from a machine-learned potential, ±2 kJ/mol):

**CC(=O)NC1CN(C(N)=O)CCO1**

ion formed	atom	proton affinity (kJ/mol)
CC(=O)NC1CN(C(N)=[OH+])CCO1	O	956
CC(=[OH+])NC1CN(C(N)=O)CCO1	O	909

**CC(=O)NC1CN(C)CCO1**

ion formed	atom	proton affinity (kJ/mol)
CC(=O)NC1C[NH+](C)CCO1	N	995
CC(=[OH+])NC1CN(C)CCO1	O	921

**CC(=O)NC1CN(CO)CCO1**

ion formed	atom	proton affinity (kJ/mol)
CC(=O)NC1C[NH+](CO)CCO1	N	982
CC(=[OH+])NC1CN(CO)CCO1	O	923

**CC(=O)NC1CN(Cc2ccccc2)CCO1**

ion formed	atom	proton affinity (kJ/mol)
CC(=O)NC1C[NH+](Cc2ccccc2)CCO1	N	1005

**CC(=O)NC1CN(Cl)CCO1**

ion formed	atom	proton affinity (kJ/mol)
CC(=O)NC1C[NH+](Cl)CCO1	N	937
CC(=[OH+])NC1CN(Cl)CCO1	O	899

**CC(=O)NC1CN(N)CCO1**

ion formed	atom	proton affinity (kJ/mol)
CC(=O)NC1C[NH+](N)CCO1	N	974
CC(=[OH+])NC1CN(N)CCO1	O	910

**CC(=O)NC1CN(NC(C)=O)CCO1**

ion formed	atom	proton affinity (kJ/mol)
CC(=O)NC1C[NH+](NC(C)=O)CCO1	N	962
CC(=O)NC1CN(NC(C)=[OH+])CCO1	O	925

**CC(=O)NC1CN(O)CCO1**

ion formed	atom	proton affinity (kJ/mol)
CC(=O)NC1C[NH+](O)CCO1	N	952
CC(=[OH+])NC1CN(O)CCO1	O	900

**CC(=O)NC1CN(S)CCO1**

ion formed	atom	proton affinity (kJ/mol)
CC(=O)NC1CN([SH2+])CCO1	S	830

**CC(=O)NC1CN(c2ccccc2)CCO1**

ion formed	atom	proton affinity (kJ/mol)
CC(=O)NC1C[NH+](c2ccccc2)CCO1	N	990
CC(=[OH+])NC1CN(c2ccccc2)CCO1	O	916

**CC(=O)NN1CCOC(Br)C1**

ion formed	atom	proton affinity (kJ/mol)
CC(=O)N[NH+]1CCOC(Br)C1	N	914
CC(=[OH+])NN1CCOC(Br)C1	O	888

**CC(=O)NN1CCOC(C#N)C1**

ion formed	atom	proton affinity (kJ/mol)
CC(=[OH+])NN1CCOC(C#N)C1	O	905
CC(=O)N[NH+]1CCOC(C#N)C1	N	891
CC(=O)NN1CCOC(C#[NH+])C1	N	800